# Conformers, calculated (gas phase, atoms numbered as in the SMILES, hydrogens last, from a machine-learned potential, ±0.4 kJ/mol)

## C=C(/C=C\c1ccc([N+](=O)[O-])cc1)CF

| conformer | shape | energy above the lowest (kJ/mol) |
| --- | --- | --- |
| 1 | C1-C2-C3-C4 -54°; C3-C4-C5-C6 -43°; C7-C8-N9-O10 179°; C1-C2-C14-F15 119° | 0.00 |
| 2 | C1-C2-C3-C4 -180°; C3-C4-C5-C6 91°; C7-C8-N9-O10 0°; C1-C2-C14-F15 0° | 2.27 |
| 3 | C1-C2-C3-C4 48°; C3-C4-C5-C6 -141°; C7-C8-N9-O10 0°; C1-C2-C14-F15 2° | 2.75 |
| 4 | C1-C2-C3-C4 -168°; C3-C4-C5-C6 92°; C7-C8-N9-O10 2°; C1-C2-C14-F15 -113° | 4.23 |

## C[P@@](CBr)n1cnnc1

| conformer | shape | energy above the lowest (kJ/mol) |
| --- | --- | --- |
| 1 | C1-P2-C3-Br4 45°; C1-P2-N5-C6 140° | 0.00 |
| 2 | C1-P2-C3-Br4 -74°; C1-P2-N5-C6 137° | 2.15 |
| 3 | C1-P2-C3-Br4 172°; C1-P2-N5-C6 138° | 5.19 |

16
C[P@@](CBr)n1cnnc1 conformer 1, 0.00 kJ/mol
C -1.17 1.03 -1.25
P 0.50 0.34 -1.01
C 1.26 1.59 0.11
Br 0.22 2.24 1.62
N 0.16 -0.96 0.08
C 0.77 -2.19 0.01
N 0.31 -3.01 0.91
N -0.66 -2.31 1.63
C -0.73 -1.11 1.12
H -1.66 1.30 -0.32
H -1.08 1.92 -1.88
H -1.77 0.29 -1.79
H 1.52 2.46 -0.49
H 2.17 1.17 0.53
H 1.52 -2.42 -0.72
H -1.38 -0.33 1.46

16
C[P@@](CBr)n1cnnc1 conformer 2, 2.15 kJ/mol
C -1.64 1.09 -0.15
P 0.15 1.04 -0.51
C 0.81 1.26 1.19
Br 0.55 3.12 1.68
N 0.38 -0.69 -0.62
C 1.12 -1.32 -1.59
N 1.15 -2.61 -1.41
N 0.40 -2.87 -0.28
C -0.04 -1.73 0.16
H -2.18 0.77 -1.04
H -1.92 0.46 0.69
H -1.91 2.12 0.06
H 1.88 1.08 1.21
H 0.31 0.66 1.95
H 1.61 -0.78 -2.38
H -0.67 -1.60 1.03

16
C[P@@](CBr)n1cnnc1 conformer 3, 5.19 kJ/mol
C 1.36 1.25 0.88
P 1.15 -0.14 -0.30
C 0.87 -1.47 0.93
Br 0.34 -3.10 0.01
N -0.49 0.14 -0.80
C -0.95 0.03 -2.08
N -2.23 0.25 -2.16
N -2.66 0.52 -0.87
C -1.63 0.44 -0.09
H 0.60 1.28 1.65
H 2.34 1.16 1.34
H 1.34 2.19 0.32
H 1.80 -1.69 1.45
H 0.09 -1.24 1.65
H -0.30 -0.21 -2.91
H -1.64 0.59 0.98

## NCc1cccc(OCc2ccccc2)c1

| conformer | shape | energy above the lowest (kJ/mol) |
| --- | --- | --- |
| 1 | H17-N1-C2-C3 58°; N1-C2-C3-C4 98°; C6-C7-O8-C9 -179°; C7-O8-C9-C10 70°; O8-C9-C10-C11 28° | 0.00 |
| 2 | H17-N1-C2-C3 -65°; N1-C2-C3-C4 156°; C6-C7-O8-C9 -176°; C7-O8-C9-C10 70°; O8-C9-C10-C11 38° | 0.18 |
| 3 | H17-N1-C2-C3 -178°; N1-C2-C3-C4 -135°; C6-C7-O8-C9 -180°; C7-O8-C9-C10 72°; O8-C9-C10-C11 33° | 0.77 |
| 4 | H17-N1-C2-C3 60°; N1-C2-C3-C4 95°; C6-C7-O8-C9 180°; C7-O8-C9-C10 -72°; O8-C9-C10-C11 153° | 1.87 |
| 5 | H17-N1-C2-C3 -57°; N1-C2-C3-C4 87°; C6-C7-O8-C9 -2°; C7-O8-C9-C10 73°; O8-C9-C10-C11 26° | 2.15 |

## C[C@@H]1CCCN[C@@H]2OCNC[C@@H]12

| conformer | shape | energy above the lowest (kJ/mol) |
| --- | --- | --- |
| 1 | N6 on C7 equatorial; C2 on C12 equatorial | 0.00 |
| 2 | N6 on C7 equatorial; C2 on C12 equatorial | 15.24 |
| 3 | differs in other angles | 16.50 |